Isomers (computed, isolated molecules, 298.15 K)

C9H14ClNOSi (±0.01 eV):

isomer: enthalpy above the lowest of these (eV)
C[Si](C)(C)[C@]12C[C@H](Cl)[C@@]1(C#N)CO2: 0.065
C[Si](C)(C)[C@]12C[C@@H](Cl)[C@@]1(C#N)CO2: 0.000

C3H6N2O4 (±0.018 eV):

CN(CC(=O)O)[N+](=O)[O-]: 0.277
NC(=O)CCO[N+](=O)[O-]: 0.756
NCOC(=O)C[N+](=O)[O-]: 0.000
CNC(=O)CO[N+](=O)[O-]: 1.071

C12H16 (±0.01 eV):

C#C[C@H](C=C)C[C@H](C=C)C(=C)C: 0.000
C#C[C@H](C=C)C[C@@H](C=C)C(=C)C: 0.018

C6H10O3Si (±0.009 eV):

O=C(/C=C\[C@H]1CO1)OC[SiH3]: 0.040
O=C(/C=C/[C@H]1CO1)OC[SiH3]: 0.000